Calculated bond lengths and angles of CC(=O)N[C@@H]1CNCCO1 (gas phase, atoms numbered as in the SMILES, hydrogens last)

| bond | length (Å) |
| --- | --- |
| C1-C2 | 1.507 |
| C2=O3 | 1.214 |
| C2-N4 | 1.376 |
| N4-C5 | 1.422 |
| C5-C6 | 1.518 |
| C6-N7 | 1.455 |
| N7-C8 | 1.458 |
| C8-C9 | 1.513 |
| C9-O10 | 1.422 |
| O10-C5 | 1.425 |

| angle | value (degrees) |
| --- | --- |
| C1-C2-O3 | 122.7 |
| C1-C2-N4 | 116.7 |
| O3-C2-N4 | 120.6 |
| C2-N4-C5 | 124.8 |
| N4-C5-C6 | 110.4 |
| N4-C5-O10 | 109.1 |
| C6-C5-O10 | 110.1 |
| C5-C6-N7 | 108.4 |
| C6-N7-C8 | 110.7 |
| N7-C8-C9 | 107.9 |
| C8-C9-O10 | 110.6 |
| C9-O10-C5 | 111.3 |